## Deprotonation enthalpy by substituent (computed, gas phase, 298.15 K, ±2 kJ/mol)

{"substituent": "H", "molecule": "NCCNC(=O)c1ccccc1", "product": "NCC[N-]C(=O)c1ccccc1", "deprotonation_enthalpy_kj_per_mol": 1466}
{"substituent": "methyl", "molecule": "Cc1cccc(C(=O)NCCN)c1", "product": "Cc1cccc(C(=O)[N-]CCN)c1", "deprotonation_enthalpy_kj_per_mol": 1468}
{"substituent": "formyl", "molecule": "NCCNC(=O)c1cccc(C=O)c1", "product": "NCC[N-]C(=O)c1cccc(C=O)c1", "deprotonation_enthalpy_kj_per_mol": 1440}
{"substituent": "cyclopropyl", "molecule": "NCCNC(=O)c1cccc(C2CC2)c1", "product": "NCC[N-]C(=O)c1cccc(C2CC2)c1", "deprotonation_enthalpy_kj_per_mol": 1469}
{"substituent": "carbamoyl", "molecule": "NCCNC(=O)c1cccc(C(N)=O)c1", "product": "NCC[N-]C(=O)c1cccc(C(N)=O)c1", "deprotonation_enthalpy_kj_per_mol": 1438}
{"substituent": "isopropyl", "molecule": "CC(C)c1cccc(C(=O)NCCN)c1", "product": "CC(C)c1cccc(C(=O)[N-]CCN)c1", "deprotonation_enthalpy_kj_per_mol": 1466}
{"substituent": "amino", "molecule": "NCCNC(=O)c1cccc(N)c1", "product": "NCC[N-]C(=O)c1cccc(N)c1", "deprotonation_enthalpy_kj_per_mol": 1472}
{"substituent": "hydroxymethyl", "molecule": "NCCNC(=O)c1cccc(CO)c1", "product": "NCC[N-]C(=O)c1cccc(CO)c1", "deprotonation_enthalpy_kj_per_mol": 1455}
{"substituent": "fluoro", "molecule": "NCCNC(=O)c1cccc(F)c1", "product": "NCC[N-]C(=O)c1cccc(F)c1", "deprotonation_enthalpy_kj_per_mol": 1452}
{"substituent": "ethynyl", "molecule": "C#Cc1cccc(C(=O)NCCN)c1", "product": "C#Cc1cccc(C(=O)[N-]CCN)c1", "deprotonation_enthalpy_kj_per_mol": 1454}
{"substituent": "aminomethyl", "molecule": "NCCNC(=O)c1cccc(CN)c1", "product": "NCC[N-]C(=O)c1cccc(CN)c1", "deprotonation_enthalpy_kj_per_mol": 1459}
{"substituent": "chloro", "molecule": "NCCNC(=O)c1cccc(Cl)c1", "product": "NCC[N-]C(=O)c1cccc(Cl)c1", "deprotonation_enthalpy_kj_per_mol": 1448}
{"substituent": "acetamido", "molecule": "CC(=O)Nc1cccc(C(=O)NCCN)c1", "product": "CC(=O)Nc1cccc(C(=O)[N-]CCN)c1", "deprotonation_enthalpy_kj_per_mol": 1452}
{"substituent": "tert-butyl", "molecule": "CC(C)(C)c1cccc(C(=O)NCCN)c1", "product": "CC(C)(C)c1cccc(C(=O)[N-]CCN)c1", "deprotonation_enthalpy_kj_per_mol": 1472}
{"substituent": "nitro", "molecule": "NCCNC(=O)c1cccc([N+](=O)[O-])c1", "product": "NCC[N-]C(=O)c1cccc([N+](=O)[O-])c1", "deprotonation_enthalpy_kj_per_mol": 1430}
{"substituent": "methoxycarbonyl", "molecule": "COC(=O)c1cccc(C(=O)NCCN)c1", "product": "COC(=O)c1cccc(C(=O)[N-]CCN)c1", "deprotonation_enthalpy_kj_per_mol": 1451}
{"substituent": "hydroxy", "molecule": "NCCNC(=O)c1cccc(O)c1", "product": "NCC[N-]C(=O)c1cccc(O)c1", "deprotonation_enthalpy_kj_per_mol": 1468}
{"substituent": "acetyl", "molecule": "CC(=O)c1cccc(C(=O)NCCN)c1", "product": "CC(=O)c1cccc(C(=O)[N-]CCN)c1", "deprotonation_enthalpy_kj_per_mol": 1448}
{"substituent": "trifluoromethyl", "molecule": "NCCNC(=O)c1cccc(C(F)(F)F)c1", "product": "NCC[N-]C(=O)c1cccc(C(F)(F)F)c1", "deprotonation_enthalpy_kj_per_mol": 1441}
{"substituent": "methoxy", "molecule": "COc1cccc(C(=O)NCCN)c1", "product": "COc1cccc(C(=O)[N-]CCN)c1", "deprotonation_enthalpy_kj_per_mol": 1464}